Geometry of CC[C@H]1CCC=C[C@@H]1CO, C9H16O (calculated, isolated molecules, Å, at the energy minimum):

Rotational constants (GHz): 1.526, 1.180, 0.783

26
CC[C@H]1CCC=C[C@@H]1CO
C -0.377 -0.692 -2.878
C -1.019 -0.554 -1.504
C -0.056 -0.080 -0.416
C 0.370 1.369 -0.634
C 1.406 1.807 0.393
C 0.942 1.489 1.782
C -0.025 0.602 2.026
C -0.679 -0.255 0.976
C -0.619 -1.710 1.447
O 0.710 -2.180 1.595
H -0.021 0.264 -3.258
H 0.474 -1.373 -2.836
H -1.087 -1.089 -3.603
H -1.440 -1.520 -1.217
H -1.860 0.146 -1.554
H 0.842 -0.706 -0.453
H -0.511 2.013 -0.551
H 0.769 1.500 -1.640
H 2.362 1.312 0.196
H 1.596 2.878 0.309
H 1.390 2.027 2.609
H -0.355 0.445 3.049
H -1.743 0.012 0.924
H -1.089 -2.373 0.725
H -1.166 -1.803 2.392
H 1.188 -1.531 2.120